Reaction energies (calculated, gas phase, 298.15 K, machine-learned potential, ±0.8 kcal/mol)

reaction: ΔH (kcal/mol) | ΔG (kcal/mol)
C=CC(CC(S)C1CC=CCC1)C(F)F -> C=CC(S)CC(C=C)C(F)F + 1,3-butadiene, C=CC=C: 38.0 | 22.9
C=CC(CCO)CC(S)CCBr -> C=CC(S)CC(C=C)CCO + hydrogen bromide, Br: 14.7 | 4.7
C=CC(CC(S)C(Br)CBr)c1ccc(C#N)cc1 -> C=CC(S)CC(C=C)c1ccc(C#N)cc1 + bromine, BrBr: 28.5 | 15.5
C=CC(S)CC(Cl)(C=C)c1cccs1 + hydrogen chloride, Cl -> C=CC(S)CC(C=C)c1cccs1 + chlorine, ClCl: 26.5 | 25.1
C=CC([SiH3])CC(C#CC)C1CC=CCC1 -> C=CC([SiH3])CC(C#CC)C=C + 1,3-butadiene, C=CC=C: 40.1 | 25.2
C=CC([SiH3])CC(Cc1ccccc1)C(Br)CBr -> C=CC([SiH3])CC(C=C)Cc1ccccc1 + bromine, BrBr: 31.3 | 18.6
C=CC(CC(C=C)C(Cl)C=C)B(O)O + hydrogen chloride, Cl -> C=CCC(C=C)CC(C=C)B(O)O + chlorine, ClCl: 30.6 | 29.6
C=CCC(C=C)CC(C1CC=CCC1)C(F)(F)F -> C=CCC(C=C)CC(C=C)C(F)(F)F + 1,3-butadiene, C=CC=C: 36.4 | 20.7
C=CCC(C=C)CC(C=C)CC1CC=CCC1 -> C=CCC(C=C)CC(C=C)CC=C + 1,3-butadiene, C=CC=C: 38.0 | 22.4
C=CCCC(Cl)C=C + hydrogen bromide, Br -> C=CCCC(Br)C=C + hydrogen chloride, Cl: -2.4 | -2.2
C=CC(C#N)CCCCO -> C=CCCC(C#N)C=C + water, O: 7.4 | -3.4
1-butene, C=CCC + C=CCCC -> C=CCCC(C)C=C + methane, C: -4.8 | -2.2